## Proton affinity by substituent (computed, isolated molecules, 298.15 K, ±2 kJ/mol)

| substituent | molecule | product | proton affinity (kJ/mol) |
| --- | --- | --- | --- |
| cyano | CC(C)(C)N1CC(C#N)CC1=O | CC(C)(C)N1CC(C#N)CC1=[OH+] | 884.7 |
| fluoro | CC(C)(C)N1CC(F)CC1=O | CC(C)(C)N1CC(F)CC1=[OH+] | 905.8 |
| methylsulfonyl | CC(C)(C)N1CC(S(C)(=O)=O)CC1=O | CC(C)(C)N1CC(S(C)(=O)=O)CC1=[OH+] | 907.4 |
| carboxy | CC(C)(C)N1CC(C(=O)O)CC1=O | CC(C)(C)N1CC(C(=O)O)CC1=[OH+] | 917.4 |
| acetoxy | CC(=O)OC1CC(=O)N(C(C)(C)C)C1 | CC(=O)OC1CC(=[OH+])N(C(C)(C)C)C1 | 921.7 |
| H | CC(C)(C)N1CCCC1=O | CC(C)(C)N1CCCC1=[OH+] | 923.6 |
| methylthio | CSC1CC(=O)N(C(C)(C)C)C1 | CSC1CC(=[OH+])N(C(C)(C)C)C1 | 924.1 |
| vinyl | C=CC1CC(=O)N(C(C)(C)C)C1 | C=CC1CC(=[OH+])N(C(C)(C)C)C1 | 924.2 |
| dimethylamino | CN(C)C1CC(=O)N(C(C)(C)C)C1 | CN(C)C1CC(=[OH+])N(C(C)(C)C)C1 | 927.5 |
| methyl | CC1CC(=O)N(C(C)(C)C)C1 | CC1CC(=[OH+])N(C(C)(C)C)C1 | 927.7 |
| phenyl | CC(C)(C)N1CC(c2ccccc2)CC1=O | CC(C)(C)N1CC(c2ccccc2)CC1=[OH+] | 928.8 |
| isopropyl | CC(C)C1CC(=O)N(C(C)(C)C)C1 | CC(C)C1CC(=[OH+])N(C(C)(C)C)C1 | 931.9 |